Computed positions (Å), relaxed molecules. Atoms in no particular order

atom x y z
H1 -0.55 -0.97 -1.82
F2 0.05 -4.13 -1.08
C3 -0.80 -1.28 -0.80
H4 -1.30 2.35 1.21
F5 1.25 -2.75 -2.28
H6 -0.04 1.50 2.05
C7 0.98 -3.14 -1.02
C8 -1.22 -0.10 0.04
H9 0.60 3.90 1.75
H10 1.88 -3.53 -0.56
C11 0.40 -1.98 -0.22
H12 -1.40 -0.40 1.08
H13 1.70 2.87 0.84
O14 0.65 1.06 -0.86
O15 0.90 -1.69 0.84
C16 -0.18 1.01 0.01
C17 -0.26 2.03 1.12
H18 0.43 3.74 0.00
H19 -1.60 -2.02 -0.89
H20 -2.15 0.32 -0.33
C21 0.67 3.21 0.92

SMILES: CCC(=O)CCC(=O)C(F)F

---

atom x y z
H1 -1.14 1.11 3.78
C2 -0.13 0.14 -2.69
C3 -0.45 0.45 -0.09
H4 1.37 -1.37 -0.55
C5 -0.26 0.27 -1.49
H6 0.88 -0.70 -4.34
C7 1.26 -1.25 0.52
H8 0.98 -2.22 0.96
H9 0.95 0.28 2.77
C10 0.22 -0.22 0.86
H11 -1.19 1.19 0.20
H12 0.25 0.93 -4.61
C13 -1.06 1.03 2.70
H14 -2.04 0.76 2.31
H15 -0.26 -0.96 2.77
C16 0.05 -0.03 -4.13
H17 -0.80 2.02 2.32
C18 -0.01 0.00 2.32
H19 2.22 -0.97 0.95
H20 -0.85 -0.45 -4.58

SMILES: CC#C/C=C(\C)CC

---

atom x y z
C1 3.03 3.07 1.31
H2 -1.95 -3.71 -1.31
H3 -2.58 -0.38 -2.43
C4 -1.16 -3.03 -0.98
H5 2.18 0.14 0.41
H6 3.61 3.59 2.05
H7 1.38 1.74 -2.56
C8 2.50 1.88 1.58
H9 -1.29 -2.86 0.10
H10 2.89 3.53 0.35
C11 0.34 0.70 1.26
H12 2.12 0.30 -1.83
H13 -0.90 0.92 -1.78
H14 2.63 1.42 2.56
H15 -1.78 -1.32 2.87
C16 1.30 1.02 -1.74
H17 -0.20 -3.52 -1.14
C18 -0.08 -1.03 -1.71
O19 1.50 1.82 -0.57
C20 1.66 1.08 0.62
C21 -0.01 0.31 -1.76
H22 -3.29 -1.82 -1.72
C23 -2.48 -1.10 -1.63
C24 -1.32 -0.48 2.38
H25 0.84 -1.61 -1.66
H26 -2.57 -0.58 -0.67
H27 -2.94 1.00 2.47
S28 -0.94 1.84 1.37
N29 -1.22 -1.81 -1.75
H30 0.67 -1.33 1.87
C31 -1.94 0.72 2.18
C32 0.00 -0.48 1.84

SMILES: C=C[C@H](OC/C=C/N(C)C)c1cccs1

---

atom x y z
C1 -1.30 -0.72 -2.23
C2 1.27 -0.03 1.43
C3 -0.81 1.58 -2.74
C4 0.28 0.51 -0.85
C5 0.07 1.61 -1.68
H6 -2.29 1.04 -4.80
H7 2.10 0.43 3.36
C8 2.44 0.20 2.35
H9 -0.71 -1.42 3.89
H10 -0.26 -1.56 -0.57
C11 1.24 0.62 0.25
C12 -0.52 -0.64 3.17
H13 2.02 1.35 0.08
H14 -1.50 0.22 1.38
H15 0.62 2.53 -1.48
H16 -1.88 -1.54 1.65
N17 -2.46 0.37 -4.06
H18 -1.83 -1.64 -2.45
O19 3.24 -0.97 2.48
H20 0.55 -2.04 1.87
C21 -0.42 -0.67 -1.16
H22 3.04 1.04 1.99
C23 -1.21 -0.72 1.84
H24 3.53 -1.22 1.60
H25 -0.96 2.46 -3.36
H26 -0.36 0.34 3.58
C27 -1.52 0.41 -3.03
H28 -2.64 -0.54 -4.43
C29 0.26 -1.00 1.93

SMILES: Nc1ccc(/C=C(/CO)C2CC2)cc1

---

atom x y z
C1 1.91 0.31 0.63
H2 2.14 -0.46 -1.29
H3 1.13 0.94 -1.22
H4 -2.04 -0.93 -0.65
H5 0.08 -1.48 -1.65
H6 -2.41 1.08 0.67
C7 -1.43 0.62 0.69
H8 2.82 0.92 0.61
Br9 -1.53 0.99 -2.11
O10 1.46 -0.06 1.69
C11 -1.24 -0.20 -0.58
C12 1.33 -0.01 -0.72
H13 -0.68 1.42 0.73
H14 -0.44 -0.37 2.01
C15 0.10 -0.91 -0.72
H16 0.17 -1.63 0.10
O17 -1.37 -0.22 1.82

SMILES: O=CCC[C@H](Br)CO

---

atom x y z
H1 -1.79 -0.01 -0.22
H2 2.38 2.60 0.13
H3 -0.38 4.47 1.14
H4 -0.59 -1.13 -2.34
C5 1.44 0.86 -0.70
C6 0.00 -2.35 -0.72
C7 0.33 2.49 0.72
C8 0.22 -1.16 -1.61
H9 2.33 0.53 -1.20
H10 -1.31 -5.07 -0.42
C11 0.27 0.12 -0.81
H12 1.33 4.22 1.51
H13 1.16 -1.28 -2.15
C14 -0.84 1.74 0.60
C15 -1.18 -4.15 0.15
C16 0.34 3.75 1.53
H17 0.79 -2.56 0.01
H18 -1.74 2.07 1.11
H19 0.09 3.56 2.57
N20 -1.06 -3.04 -0.78
H21 -2.07 -4.01 0.75
H22 -0.31 -4.25 0.80
C23 -0.87 0.57 -0.14
C24 1.46 2.04 0.06

SMILES: C/N=C/Cc1ccc(C)cc1

---

atom x y z
H1 -0.36 -1.43 -0.06
H2 2.12 0.65 2.52
H3 -3.20 -1.03 -0.67
C4 -1.57 0.82 1.42
N5 -1.19 -1.42 -0.62
H6 0.66 -2.73 -2.04
C7 -2.37 -0.89 0.01
H8 2.56 2.27 1.98
H9 1.02 -1.01 -2.17
C10 -1.07 -1.45 -1.98
H11 -1.94 0.25 2.28
H12 0.30 -1.86 -3.55
H13 0.35 2.38 0.66
C14 2.61 1.21 1.73
H15 2.43 1.52 -0.40
H16 3.66 0.92 1.70
H17 -1.72 1.89 1.57
H18 0.03 1.19 -0.61
C19 0.47 1.33 0.38
H20 2.02 -0.11 0.12
O21 -2.00 -1.24 -2.73
O22 -2.30 0.50 0.27
C23 1.93 0.95 0.39
H24 -2.54 -1.42 0.95
C25 0.32 -1.79 -2.47
O26 -0.21 0.51 1.33

SMILES: CCCOCOCNC(C)=O